**Torsional energies of CP(C)C1=C[C@@H](c2ccc(Cl)cc2)C1, calculated (isolated molecules, the rest relaxed at each angle, atoms numbered as in the SMILES, hydrogens last, machine-learned potential, ±0.4 kJ/mol)**

| C1-P2-C4-C5 angle (degrees) | torsional energy (kJ/mol) |
| --- | --- |
| 0 | 2 |
| 30 | 1 |
| 60 | 6 |
| 90 | 5 |
| 120 | 2 |
| 150 | 3 |
| 180 | 7 |
| 210 | 3 |
| 240 | 0 |
| 270 | 4 |
| 300 | 11 |
| 330 | 10 |